Isomers, computed (isolated molecules, 298.15 K):

C6H11NOS (±0.19 kcal/mol):

{"isomer": "C=C(S)CO/C=C\\CN", "enthalpy_above_the_lowest_of_these_kcal_per_mol": 0.2}
{"isomer": "C=C(S)CO/C=C/CN", "enthalpy_above_the_lowest_of_these_kcal_per_mol": 0.0}

C10H13N (±0.2 kcal/mol):

{"isomer": "C/C=C\\c1ncc(C)cc1C", "enthalpy_above_the_lowest_of_these_kcal_per_mol": 2.4}
{"isomer": "C/C=C/c1ncc(C)cc1C", "enthalpy_above_the_lowest_of_these_kcal_per_mol": 0.0}

C9H16NO2P (±0.2 kcal/mol):

{"isomer": "C=C[C@@H](CC(=O)O)N/C=C\\P(C)C", "enthalpy_above_the_lowest_of_these_kcal_per_mol": 0.6}
{"isomer": "C=C[C@@H](CC(=O)O)N/C=C/P(C)C", "enthalpy_above_the_lowest_of_these_kcal_per_mol": 0.0}

C12H16N2O (±0.7 kcal/mol):

{"isomer": "C=C[C@@H](O/C=C\\c1ccncc1)N(C)C", "enthalpy_above_the_lowest_of_these_kcal_per_mol": 58.2}
{"isomer": "CC(=O)Nc1cccc(NCC2CC2)c1", "enthalpy_above_the_lowest_of_these_kcal_per_mol": 22.9}
{"isomer": "C=C[C@@H]1CCc2c(cnc(O)c2NC)C1", "enthalpy_above_the_lowest_of_these_kcal_per_mol": 20.1}
{"isomer": "CC(C)[C@@H]1NC(=O)[C@H]1c1ccc(N)cc1", "enthalpy_above_the_lowest_of_these_kcal_per_mol": 9.8}
{"isomer": "N[C@@H]1CCN(Cc2ccccc2)C(=O)C1", "enthalpy_above_the_lowest_of_these_kcal_per_mol": 2.4}
{"isomer": "CC(C)(C)c1nc2ccc(CO)cc2[nH]1", "enthalpy_above_the_lowest_of_these_kcal_per_mol": 0.0}

C13H14ClNO3S (±0.8 kcal/mol):

{"isomer": "C#Cc1c(Cl)cccc1[C@@H](O)[C@H]1C[C@@H](S(N)(=O)=O)C1", "enthalpy_above_the_lowest_of_these_kcal_per_mol": 35.5}
{"isomer": "CS(=O)(=O)c1cccc(CCc2cc(N)c(Cl)o2)c1", "enthalpy_above_the_lowest_of_these_kcal_per_mol": 0.0}

C3H5F3O4S (±0.5 kcal/mol):

{"isomer": "COS(=O)(=O)OCC(F)(F)F", "enthalpy_above_the_lowest_of_these_kcal_per_mol": 14.0}
{"isomer": "CS(=O)(=O)OCOC(F)(F)F", "enthalpy_above_the_lowest_of_these_kcal_per_mol": 7.6}
{"isomer": "O=S(=O)(O)OCCC(F)(F)F", "enthalpy_above_the_lowest_of_these_kcal_per_mol": 0.0}

C7H11FOS (±0.2 kcal/mol):

{"isomer": "C[S@@](=O)[C@@H]1C=CCC[C@@H]1F", "enthalpy_above_the_lowest_of_these_kcal_per_mol": 1.3}
{"isomer": "C[S@@](=O)[C@H]1C=CCC[C@H]1F", "enthalpy_above_the_lowest_of_these_kcal_per_mol": 1.0}
{"isomer": "C[S@@](=O)[C@@H]1C=CCC[C@H]1F", "enthalpy_above_the_lowest_of_these_kcal_per_mol": 0.3}
{"isomer": "C[S@@](=O)[C@H]1C=CCC[C@@H]1F", "enthalpy_above_the_lowest_of_these_kcal_per_mol": 0.0}

C12H13N3O4S (±0.3 kcal/mol):

{"isomer": "O=S(=O)(c1ncnc2ncoc12)[C@@H]1C[C@H]2CCCO[C@@H]21", "enthalpy_above_the_lowest_of_these_kcal_per_mol": 8.2}
{"isomer": "O=S(=O)(c1ncnc2ncoc12)[C@@H]1C[C@@H]2CCCO[C@H]21", "enthalpy_above_the_lowest_of_these_kcal_per_mol": 6.4}
{"isomer": "O=S(=O)(c1ncnc2ncoc12)[C@@H]1C[C@@H]2CCCO[C@@H]21", "enthalpy_above_the_lowest_of_these_kcal_per_mol": 0.4}
{"isomer": "O=S(=O)(c1ncnc2ncoc12)[C@@H]1C[C@H]2CCCO[C@H]21", "enthalpy_above_the_lowest_of_these_kcal_per_mol": 0.0}